Geometry and vibrations (computed, isolated molecules, Å, at the energy minimum):

**c1n[nH]c2c1CCCO2, C6H8N2O**

17
c1n[nH]c2c1CCCO2 C6H8N2O
C 0.146 -0.380 1.686
H 1.364 -1.268 -2.552
C -0.722 0.414 -0.732
H -1.212 1.200 2.299
H -1.971 1.006 -2.333
H 0.658 -0.362 2.648
H -0.620 -1.156 1.731
N -0.361 -0.155 -2.865
C 0.420 -0.347 -0.732
C -0.540 0.962 1.481
H 2.030 -0.085 0.665
H 0.202 1.758 1.381
O -1.369 0.976 0.303
N -1.161 0.519 -1.999
H 1.424 -1.728 0.572
C 0.591 -0.671 -2.097
C 1.123 -0.681 0.544

Frequencies (harmonic, cm-1): 119, 216, 311, 331, 391, 447, 455, 524, 669, 683, 701, 720, 867, 877, 894, 939, 956, 1011, 1079, 1098, 1106, 1210, 1220, 1222, 1252, 1305, 1328, 1333, 1376, 1400, 1416, 1458, 1481, 1499, 1513, 1585, 1658, 3032, 3034, 3050, 3086, 3104, 3137, 3246, 3696
Zero-point energy: 371.1 kJ/mol
Entropy at 298.15 K (vibrations below 60 cm^-1 counted as 60): 343.8 J/(mol K)
Rotational constants (GHz): 3.514, 1.591, 1.138

**c1n[nH]cc1CC1CCCCC1, C10H16N2**

28
c1n[nH]cc1CC1CCCCC1 C10H16N2
H -1.235 0.763 -3.170
H 0.321 -1.233 1.292
H 1.511 2.573 1.014
C -1.536 -0.759 -1.549
H -1.557 -3.229 -3.538
H -2.223 0.876 -0.382
C -0.292 1.458 1.358
H 2.611 0.401 0.110
C -1.637 -2.121 -1.729
H -1.974 -0.600 0.528
H 2.993 1.185 2.424
N -1.521 -2.350 -3.058
H 0.869 -1.291 -0.377
H -0.945 2.297 1.108
H 2.784 -0.976 1.185
C 2.011 0.808 2.132
H 1.616 0.253 2.988
C -1.356 -0.261 -2.859
H -0.770 0.919 2.184
H 0.257 1.082 -0.673
N -1.349 -1.226 -3.772
H -1.784 -2.923 -1.027
C 2.136 -0.133 0.939
C -0.176 0.518 0.162
C -1.557 0.017 -0.272
H 0.962 2.619 2.680
C 0.769 -0.635 0.489
C 1.073 1.966 1.813

Frequencies (harmonic, cm-1): 26, 54, 72, 149, 229, 250, 301, 312, 336, 428, 443, 457, 508, 550, 652, 691, 730, 792, 799, 814, 853, 863, 876, 910, 931, 949, 953, 984, 1016, 1054, 1062, 1072, 1091, 1104, 1128, 1135, 1165, 1200, 1219, 1245, 1284, 1292, 1300, 1304, 1326, 1343, 1367, 1375, 1385, 1387, 1389, 1398, 1405, 1430, 1484, 1489, 1492, 1493, 1497, 1501, 1510, 1621, 2990, 2999, 3008, 3016, 3020, 3023, 3025, 3060, 3069, 3073, 3074, 3075, 3080, 3245, 3261, 3692
Zero-point energy: 659.0 kJ/mol
Entropy at 298.15 K (vibrations below 60 cm^-1 counted as 60): 430.4 J/(mol K)
Rotational constants (GHz): 2.369, 0.453, 0.426